Calculated heats of reaction (isolated molecules, 298.15 K, machine-learned potential, ±2 kJ/mol):

reaction: reaction enthalpy (kJ/mol); Gibbs energy of reaction (kJ/mol)
- CC#CC=CCBr + ClCl (chlorine) = ClCC#CC=CCBr + Cl (hydrogen chloride): -97.0; -94.0
- CC#CC=CCS + C=CC=C (1,3-butadiene) = CC#CC1CC=CCC1CS: -157.5; -93.8
- CC#CCC=CBr + Br (hydrogen bromide) = CC#CCCC(Br)Br: -67.4; -20.1